**Calculated bonds broken and formed (gas phase, 298.15 K, bond dissociation enthalpies in kcal/mol, ±0.5 kcal/mol)**

CCC1CCN(F)C(=O)C1 + CCl -> CCC + O=C1CC(Cl)CCN1F
Broken: C-C in CCC1CCN(F)C(=O)C1 88.3, C-Cl in CCl 83.6
Formed: C-C in CCC 89.0, C-Cl in O=C1CC(Cl)CCN1F 84.1
ΔH = 171.9 - 173.1 = -1.2 kcal/mol